## Proton affinities (computed, isolated molecules, 298.15 K, ±0.02 eV)

### CC(=O)NCSCN

ion formed        atom  proton affinity (eV)
CC(=O)NCSC[NH3+]  N     10.086
CC(=[OH+])NCSCN   O     9.574
CC(=O)NC[SH+]CN   S     8.942

### CC(=O)NCSCO

ion formed       atom  proton affinity (eV)
CC(=[OH+])NCSCO  O     9.368
CC(=O)NC[SH+]CO  S     8.660

### CC(=O)OCSCC#N

ion formed         atom  proton affinity (eV)
CC(=[OH+])OCSCC#N  O     8.560
CC(=O)OCSCC#[NH+]  N     8.417
CC(=O)OC[SH+]CC#N  S     8.011
CC(=O)[OH+]CSCC#N  O     7.911

### CC(=O)OCSCC=O

ion formed         atom  proton affinity (eV)
CC(=[OH+])OCSCC=O  O     8.950
CC(=O)OCSCC=[OH+]  O     8.740
CC(=O)OC[SH+]CC=O  S     8.556
CC(=O)[OH+]CSCC=O  O     8.505

### CC(=O)OCSCF

ion formed       atom  proton affinity (eV)
CC(=[OH+])OCSCF  O     8.577
CC(=O)OC[SH+]CF  S     8.185
CC(=O)[OH+]CSCF  O     7.888

### CC(=O)OCSCN

ion formed        atom  proton affinity (eV)
CC(=O)OCSC[NH3+]  N     9.752

### CC(C)(C)CSCCN

ion formed          atom  proton affinity (eV)
CC(C)(C)CSCC[NH3+]  N     9.722
CC(C)(C)C[SH+]CCN   S     9.289

### CC(C)(C)CSCCO

ion formed         atom  proton affinity (eV)
CC(C)(C)C[SH+]CCO  S     9.046

### CC(C)(C)CSCCl

ion formed         atom  proton affinity (eV)
CC(C)(C)C[SH+]CCl  S     8.545

### CC(C)(C)CSCS

ion formed         atom  proton affinity (eV)
CC(C)(C)C[SH+]CS   S     8.762
CC(C)(C)CSC[SH2+]  S     8.264

### CC(C)CSCBr

ion formed      atom  proton affinity (eV)
CC(C)C[SH+]CBr  S     8.484

### CC(C)CSCC(=O)O

ion formed          atom  proton affinity (eV)
CC(C)C[SH+]CC(=O)O  S     8.732
CC(C)CSCC(O)=[OH+]  O     8.609